## Computed bond dissociation enthalpies (gas phase, 298.15 K, ±2 kJ/mol)

### NCc1ccnc(C2CC2)c1

| bond | radicals formed | bond dissociation enthalpy (kJ/mol) |
| --- | --- | --- |
| C-H | NCc1[c]cnc(C2CC2)c1 + hydrogen atom, [H] | 475.8 |
| C-H | NCc1[c]c(C2CC2)ncc1 + hydrogen atom, [H] | 471.8 |
| C-C | NCc1c[c]ncc1 + [CH]1CC1 | 463.0 |
| C-H | NCc1ccnc(C2[CH]C2)c1 + hydrogen atom, [H] | 456.5 |
| C-H | NCc1c[c]nc(C2CC2)c1 + hydrogen atom, [H] | 447.0 |
| C-H | NCc1ccnc([C]2CC2)c1 + hydrogen atom, [H] | 424.9 |
| N-H | [NH]Cc1ccnc(C2CC2)c1 + hydrogen atom, [H] | 422.4 |
| C-C | [CH2]N + [c]1ccnc(C2CC2)c1 | 397.2 |
| C-H | N[CH]c1ccnc(C2CC2)c1 + hydrogen atom, [H] | 332.5 |
| C-N | amino radical, [NH2] + [CH2]c1ccnc(C2CC2)c1 | 309.9 |

### O=Cc1coc(S)n1

| bond | radicals formed | bond dissociation enthalpy (kJ/mol) |
| --- | --- | --- |
| C-H | O=Cc1[c]oc(S)n1 + hydrogen atom, [H] | 513.9 |
| C-C | formyl radical, [CH]=O + Sc1n[c]co1 | 436.5 |
| C-S | O=Cc1co[c]n1 + sulfanyl radical, [SH] | 394.4 |
| C-H | O=[C]c1coc(S)n1 + hydrogen atom, [H] | 384.3 |
| S-H | O=Cc1coc([S])n1 + hydrogen atom, [H] | 339.7 |